Tautomeric equilibria (calculated, gas phase, 298.15 K, ±0.018 eV):

| tautomer A | tautomer B | ΔH (A to B) (eV) | ΔG (A to B) (eV) | B at equilibrium (%) |
| --- | --- | --- | --- | --- |
| CCCC=CC(=O)CO | CCC=CC=C(O)CO | 0.385 | 0.392 | <1 |
| CCCC=CC(=O)CO | CCC=CCC(O)C=O | 0.240 | 0.246 | <1 |
| CCCC=CC(=O)CO | CCC=CCC(O)=CO | 0.462 | 0.470 | <1 |
| CCCC=CC(=O)CO | CCC=CCC(=O)CO | 0.093 | 0.094 | 3 |
| CSC1CC(S)OC1=O | CSC1=C(O)OC(S)C1 | 0.951 | 0.924 | <1 |
| NC(=O)c1cc(O)on1 | NC(=O)C1=NOC(=O)C1 | -0.211 | -0.213 | >99 |
| NC(=O)c1cc(O)on1 | N=C(O)c1cc(=O)o[nH]1 | 0.647 | 0.676 | <1 |
| NC(=O)c1cc(O)on1 | N=C(O)c1cc(O)on1 | 0.550 | 0.579 | <1 |
| NC(=O)c1cc(O)on1 | NC(=O)c1cc(=O)o[nH]1 | 0.099 | 0.108 | 1 |